## Isomers (calculated, gas phase, 298.15 K)

### C12H11F3OS (±0.03 eV)

isomer: ΔH relative to the lowest isomer listed (eV)
CC(=O)CCC(=S)c1ccc(C(F)(F)F)cc1: 0.000
CSCC(=O)/C=C/c1ccc(C(F)(F)F)cc1: 0.195
C[S@@](=O)C=C=CCc1ccc(C(F)(F)F)cc1: 2.036

### C9H10FNO (±0.02 eV)

CCc1cc(F)ccc1C(N)=O: 0.000
C[C@@H](F)NC(=O)c1ccccc1: 0.002
NC(=O)c1cccc(CCF)c1: 0.047
CC(=O)N[C@@H](F)c1ccccc1: 0.077
CCNC(=O)c1cccc(F)c1: 0.223
CNC(=O)Cc1ccc(F)cc1: 0.279
CC(=O)c1cccc(NCF)c1: 0.593
NCCC(=O)c1cccc(F)c1: 0.764
CC(=O)CNc1cccc(F)c1: 0.791
NCC(=O)Cc1ccc(F)cc1: 0.847
CC(=N)OCc1ccc(F)cc1: 0.921
OC/C=N/Cc1ccc(F)cc1: 1.460

### C14H14N4O3 (±0.013 eV)

Cc1ccccc1N(CO)C(=O)c1ccc(/C=N/O)nn1: 0.000
Cc1ccccc1N(CO)C(=O)c1ccc(/C=N\O)nn1: 0.109

### C13H23NOS (±0.011 eV)

OCN1CCC[C@@H]2SC[C@@H]3CCCC[C@H]3[C@@H]21: 0.000
OCN1CCC[C@@H]2SC[C@H]3CCCC[C@@H]3[C@@H]21: 0.196
OCN1CCC[C@@H]2SC[C@@H]3CCCC[C@@H]3[C@H]21: 0.295
OCN1CCC[C@@H]2SC[C@@H]3CCCC[C@H]3[C@H]21: 0.363